Computed bond strengths (isolated molecules, 298.15 K, some bonds left out, machine-learned potential, ±0.02 eV)

O=C(O)C1CCCCC1O

bond  radicals formed                              bond dissociation enthalpy (eV)
O-H   [O]C(=O)C1CCCCC1O + hydrogen atom ([H])      4.801
C-O   O=[C]C1CCCCC1O + hydroxyl radical ([OH])     4.767
O-H   [O]C1CCCCC1C(=O)O + hydrogen atom ([H])      4.712
C-H   O=C(O)C1CCC[CH]C1O + hydrogen atom ([H])     4.346
C-H   O=C(O)C1[CH]CCCC1O + hydrogen atom ([H])     4.314
C-H   O=C(O)C1C[CH]CCC1O + hydrogen atom ([H])     4.310
C-H   O=C(O)C1CC[CH]CC1O + hydrogen atom ([H])     4.300
C-O   O=C(O)C1[CH]CCCC1 + hydroxyl radical ([OH])  4.278
C-C   O=[C]O + OC1[CH]CCCC1                        4.102
C-H   O=C(O)C1CCCC[C]1O + hydrogen atom ([H])      4.094
C-H   O=C(O)[C]1CCCCC1O + hydrogen atom ([H])      4.047

O=C(O)C1CCCCC1c1ccccc1

bond  radicals formed                                  bond dissociation enthalpy (eV)
C-H   O=C(O)C1CCCCC1c1cc[c]cc1 + hydrogen atom ([H])   4.893
C-H   O=C(O)C1CCCCC1c1c[c]ccc1 + hydrogen atom ([H])   4.876
C-H   O=C(O)C1CCCCC1c1[c]cccc1 + hydrogen atom ([H])   4.844
C-O   O=[C]C1CCCCC1c1ccccc1 + hydroxyl radical ([OH])  4.749
O-H   [O]C(=O)C1CCCCC1c1ccccc1 + hydrogen atom ([H])   4.744
C-C   O=C(O)C1[CH]CCCC1 + phenyl radical ([c]1ccccc1)  4.459
C-H   O=C(O)C1[CH]CCCC1c1ccccc1 + hydrogen atom ([H])  4.338
C-H   O=C(O)C1CC[CH]CC1c1ccccc1 + hydrogen atom ([H])  4.305
C-H   O=C(O)C1C[CH]CCC1c1ccccc1 + hydrogen atom ([H])  4.301
C-H   O=C(O)C1CCC[CH]C1c1ccccc1 + hydrogen atom ([H])  4.286
C-H   O=C(O)[C]1CCCCC1c1ccccc1 + hydrogen atom ([H])   4.034
C-C   O=[C]O + [CH]1CCCCC1c1ccccc1                     3.992
C-H   O=C(O)C1CCCC[C]1c1ccccc1 + hydrogen atom ([H])   3.925

O=CC1CCCCC1C(=O)O

bond  radicals formed                              bond dissociation enthalpy (eV)
C-O   O=[C]C1CCCCC1C=O + hydroxyl radical ([OH])   4.774
O-H   [O]C(=O)C1CCCCC1C=O + hydrogen atom ([H])    4.770
C-H   O=CC1CCC[CH]C1C(=O)O + hydrogen atom ([H])   4.329
C-H   O=CC1C[CH]CCC1C(=O)O + hydrogen atom ([H])   4.317
C-H   O=CC1CC[CH]CC1C(=O)O + hydrogen atom ([H])   4.311
C-H   O=CC1[CH]CCCC1C(=O)O + hydrogen atom ([H])   4.310
C-C   O=CC1[CH]CCCC1 + O=[C]O                      4.025
C-H   O=CC1CCCC[C]1C(=O)O + hydrogen atom ([H])    3.988
C-H   O=[C]C1CCCCC1C(=O)O + hydrogen atom ([H])    3.903
C-H   O=C[C]1CCCCC1C(=O)O + hydrogen atom ([H])    3.858
C-C   formyl radical ([CH]=O) + O=C(O)C1[CH]CCCC1  3.645

O=CC1CCCCC1C(F)(F)F

bond  radicals formed                                bond dissociation enthalpy (eV)
C-F   O=CC1CCCCC1[C](F)F + fluorine atom ([F])       5.488
C-H   O=CC1CC[CH]CC1C(F)(F)F + hydrogen atom ([H])   4.308
C-H   O=CC1CCC[CH]C1C(F)(F)F + hydrogen atom ([H])   4.304
C-H   O=CC1C[CH]CCC1C(F)(F)F + hydrogen atom ([H])   4.301
C-H   O=CC1[CH]CCCC1C(F)(F)F + hydrogen atom ([H])   4.299
C-C   O=CC1[CH]CCCC1 + F[C](F)F                      4.284
C-H   O=CC1CCCC[C]1C(F)(F)F + hydrogen atom ([H])    4.276
C-H   O=[C]C1CCCCC1C(F)(F)F + hydrogen atom ([H])    3.872
C-H   O=C[C]1CCCCC1C(F)(F)F + hydrogen atom ([H])    3.815
C-C   formyl radical ([CH]=O) + FC(F)(F)C1[CH]CCCC1  3.513

O=CC1CCCCC1Cl

bond  radicals formed                          bond dissociation enthalpy (eV)
C-H   O=CC1CC[CH]CC1Cl + hydrogen atom ([H])   4.312
C-H   O=CC1[CH]CCCC1Cl + hydrogen atom ([H])   4.312
C-H   O=CC1C[CH]CCC1Cl + hydrogen atom ([H])   4.296
C-H   O=CC1CCC[CH]C1Cl + hydrogen atom ([H])   4.261
C-H   O=CC1CCCC[C]1Cl + hydrogen atom ([H])    4.205
C-H   O=[C]C1CCCCC1Cl + hydrogen atom ([H])    3.874
C-H   O=C[C]1CCCCC1Cl + hydrogen atom ([H])    3.799
C-Cl  O=CC1[CH]CCCC1 + chlorine atom ([Cl])    3.698
C-C   formyl radical ([CH]=O) + ClC1[CH]CCCC1  3.501

O=CC1CCCCC1F

bond  radicals formed                         bond dissociation enthalpy (eV)
C-F   O=CC1[CH]CCCC1 + fluorine atom ([F])    4.967
C-H   O=CC1CCC[CH]C1F + hydrogen atom ([H])   4.343
C-H   O=CC1[CH]CCCC1F + hydrogen atom ([H])   4.305
C-H   O=CC1CC[CH]CC1F + hydrogen atom ([H])   4.304
C-H   O=CC1C[CH]CCC1F + hydrogen atom ([H])   4.302
C-H   O=CC1CCCC[C]1F + hydrogen atom ([H])    4.267
C-H   O=[C]C1CCCCC1F + hydrogen atom ([H])    3.874
C-H   O=C[C]1CCCCC1F + hydrogen atom ([H])    3.857
C-C   formyl radical ([CH]=O) + FC1[CH]CCCC1  3.582

O=CC1CCCCC1[N+](=O)[O-]

bond  radicals formed                                    bond dissociation enthalpy (eV)
C-H   O=CC1CCC[CH]C1[N+](=O)[O-] + hydrogen atom ([H])   4.354
C-H   O=CC1C[CH]CCC1[N+](=O)[O-] + hydrogen atom ([H])   4.326
C-H   O=CC1[CH]CCCC1[N+](=O)[O-] + hydrogen atom ([H])   4.322
C-H   O=CC1CC[CH]CC1[N+](=O)[O-] + hydrogen atom ([H])   4.315
C-H   O=CC1CCCC[C]1[N+](=O)[O-] + hydrogen atom ([H])    4.124
C-H   O=[C]C1CCCCC1[N+](=O)[O-] + hydrogen atom ([H])    3.916
C-H   O=C[C]1CCCCC1[N+](=O)[O-] + hydrogen atom ([H])    3.859
C-C   formyl radical ([CH]=O) + O=[N+]([O-])C1[CH]CCCC1  3.578
C-N   O=CC1[CH]CCCC1 + O=[N+][O-]                        2.716

O=[N+]([O-])C1CCCCC1Br

bond  radicals formed                                  bond dissociation enthalpy (eV)
C-H   O=[N+]([O-])C1[CH]CCCC1Br + hydrogen atom ([H])  4.385
C-H   O=[N+]([O-])C1C[CH]CCC1Br + hydrogen atom ([H])  4.337
C-H   O=[N+]([O-])C1CC[CH]CC1Br + hydrogen atom ([H])  4.323
C-H   O=[N+]([O-])C1CCC[CH]C1Br + hydrogen atom ([H])  4.227
C-H   O=[N+]([O-])C1CCCC[C]1Br + hydrogen atom ([H])   4.213
C-Br  O=[N+]([O-])C1[CH]CCCC1 + bromine atom ([Br])    3.055
C-N   O=[N+][O-] + BrC1[CH]CCCC1                       2.511